# Conformers, calculated (gas phase, atoms numbered as in the SMILES, hydrogens last, ±0.4 kJ/mol)

## O=C(CC1CC1)/N=C/c1ccncc1

conformer: shape, relative energy (kJ/mol)
1: O1-C2-C3-C4 126°; C2-C3-C4-C5 -145°; O1-C2-N7-C8 -51°; N7-C8-C9-C10 179°, 0.0
2: O1-C2-C3-C4 -124°; C2-C3-C4-C5 144°; O1-C2-N7-C8 55°; N7-C8-C9-C10 -177°, 0.1
3: O1-C2-C3-C4 16°; C2-C3-C4-C5 88°; O1-C2-N7-C8 -44°; N7-C8-C9-C10 1°, 0.3
4: O1-C2-C3-C4 0°; C2-C3-C4-C5 -157°; O1-C2-N7-C8 -48°; N7-C8-C9-C10 -2°, 1.1

## O=C(CC1CC1)/N=C\c1ccncc1

1: O1-C2-C3-C4 15°; C2-C3-C4-C5 158°; O1-C2-N7-C8 -96°; N7-C8-C9-C10 23°, 0.0
2: O1-C2-C3-C4 -15°; C2-C3-C4-C5 -159°; O1-C2-N7-C8 96°; N7-C8-C9-C10 160°, 0.0
3: O1-C2-C3-C4 -111°; C2-C3-C4-C5 -87°; O1-C2-N7-C8 87°; N7-C8-C9-C10 -30°, 0.1
4: O1-C2-C3-C4 -4°; C2-C3-C4-C5 -88°; O1-C2-N7-C8 -96°; N7-C8-C9-C10 27°, 2.6

## CC(=O)ON1CCC(CO)CC1

1: C1-C2-O4-N5 -179°; C2-O4-N5-C6 -86°; C7-C8-C9-O10 -176°; C8-C9-O10-H23 -179°; O4 on N5 equatorial; C9 on C8 equatorial, 0.0
2: C1-C2-O4-N5 -178°; C2-O4-N5-C6 -86°; C7-C8-C9-O10 64°; C8-C9-O10-H23 -70°; O4 on N5 equatorial; C9 on C8 equatorial, 3.3
3: C1-C2-O4-N5 -180°; C2-O4-N5-C6 -119°; C7-C8-C9-O10 62°; C8-C9-O10-H23 180°; O4 on N5 equatorial; C9 on C8 equatorial, 6.6
4: C1-C2-O4-N5 1°; C2-O4-N5-C6 121°; C7-C8-C9-O10 64°; C8-C9-O10-H23 -73°; O4 on N5 equatorial; C9 on C8 equatorial, 8.2
5: C1-C2-O4-N5 0°; C2-O4-N5-C6 121°; C7-C8-C9-O10 -60°; C8-C9-O10-H23 -74°; O4 on N5 equatorial; C9 on C8 equatorial, 9.1

## CN([C@@H]1CCCO1)[C@@H]1CCOc2cn[nH]c2S1

1: C1-N2-C3-C4 71°; C1-N2-C8-C9 -160°, 0.0
2: C1-N2-C3-C4 -65°; C1-N2-C8-C9 66°, 0.8
3: C1-N2-C3-C4 -167°; C1-N2-C8-C9 78°, 2.4
4: C1-N2-C3-C4 -167°; C1-N2-C8-C9 66°, 5.7
5: C1-N2-C3-C4 64°; C1-N2-C8-C9 46°, 6.1